# Isomers (computed, isolated molecules, 298.15 K)

## C11H14FNO2 (±0.7 kcal/mol)

isomer: enthalpy above the lowest of these (kcal/mol)
- COc1ccc(COC(=N)CCF)cc1: 37.0
- COc1ccc(CC(=N)OCCF)cc1: 35.6
- N=C(CCCO)OCc1ccc(F)cc1: 27.2
- COC(=O)c1cc(C(C)(C)C)cc(F)n1: 7.5
- CC(C)(C)N(C(=O)O)c1ccc(F)cc1: 0.0

## C14H16S (±0.2 kcal/mol)

- C#C[C@@H]1CC[C@@H](CSc2ccccc2)C1: 0.2
- C#C[C@@H]1CC[C@H](CSc2ccccc2)C1: 0.0

## C7H6O3 (±0.5 kcal/mol)

- C#C[C@@H]1COC(=O)[C@H]1C=O: 25.5
- CC(=O)c1ccc(C=O)o1: 0.0